Conformers of OCCC1C=CNC=C1 (computed, isolated molecules, atoms numbered as in the SMILES, hydrogens last, machine-learned potential, ±0.1 kcal/mol)

conformer  shape                                                   relative energy (kcal/mol)
1          H10-O1-C2-C3 -61°; O1-C2-C3-C4 77°; C2-C3-C4-C5 65°     0.00
2          H10-O1-C2-C3 -180°; O1-C2-C3-C4 59°; C2-C3-C4-C5 60°    0.94
3          H10-O1-C2-C3 -62°; O1-C2-C3-C4 -58°; C2-C3-C4-C5 177°   1.08
4          H10-O1-C2-C3 -180°; O1-C2-C3-C4 180°; C2-C3-C4-C5 -62°  1.13
5          H10-O1-C2-C3 57°; O1-C2-C3-C4 -178°; C2-C3-C4-C5 174°   1.61